## Conformers (computed, gas phase, atoms numbered as in the SMILES, hydrogens last, machine-learned potential, ±0.1 kcal/mol)

### CSCC[C@@H](Br)C1CCC1

conformer,shape,energy above the lowest (kcal/mol)
1,C1-S2-C3-C4 68°; S2-C3-C4-C5 63°; C3-C4-C5-Br6 68°; C4-C5-C7-C8 70°,0.00
2,C1-S2-C3-C4 74°; S2-C3-C4-C5 177°; C3-C4-C5-Br6 66°; C4-C5-C7-C8 68°,0.73
3,C1-S2-C3-C4 -70°; S2-C3-C4-C5 177°; C3-C4-C5-Br6 65°; C4-C5-C7-C8 69°,0.89
4,C1-S2-C3-C4 -74°; S2-C3-C4-C5 177°; C3-C4-C5-Br6 -69°; C4-C5-C7-C8 63°,1.21
5,C1-S2-C3-C4 70°; S2-C3-C4-C5 179°; C3-C4-C5-Br6 -66°; C4-C5-C7-C8 62°,1.48

### C=C(C)[C@@](O)(CC(F)F)OC

conformer,shape,energy above the lowest (kcal/mol)
1,C1-C2-C4-O5 -10°; C2-C4-O5-H17 167°; C2-C4-C6-C7 169°; C4-C6-C7-F8 178°; C2-C4-O10-C11 63°,0.00
2,C1-C2-C4-O5 150°; C2-C4-O5-H17 165°; C2-C4-C6-C7 173°; C4-C6-C7-F8 61°; C2-C4-O10-C11 69°,0.84
3,C1-C2-C4-O5 -7°; C2-C4-O5-H17 165°; C2-C4-C6-C7 -70°; C4-C6-C7-F8 -82°; C2-C4-O10-C11 60°,1.72
4,C1-C2-C4-O5 118°; C2-C4-O5-H17 -56°; C2-C4-C6-C7 60°; C4-C6-C7-F8 -162°; C2-C4-O10-C11 179°,2.93
5,C1-C2-C4-O5 141°; C2-C4-O5-H17 174°; C2-C4-C6-C7 61°; C4-C6-C7-F8 158°; C2-C4-O10-C11 71°,3.37

### CS(=O)(=O)c1nc2[nH]nnc2c(O)c1C#N

conformer,shape,energy above the lowest (kcal/mol)
1,C1-S2-C5-N6 0°; C11-C12-O13-H21 -180°,0.00
2,C1-S2-C5-N6 0°; C11-C12-O13-H21 0°,0.54
3,C1-S2-C5-N6 114°; C11-C12-O13-H21 1°,1.32
4,C1-S2-C5-N6 -101°; C11-C12-O13-H21 -180°,1.51